Heats of reaction (computed, isolated molecules, 298.15 K, machine-learned potential, ±3 kJ/mol):

| reaction | reaction enthalpy (kJ/mol) | Gibbs energy of reaction (kJ/mol) |
| --- | --- | --- |
| C#CC(C=C)C=O + water (O) = C#CC(C=O)CCO | -43 | 4 |
| C#CC(C=C)C=O + methane (C) = propyne (C#CC) + C=CCC=O | 6 | 0 |
| C#CC(C=C)C=O + hydrogen chloride (Cl) = C#CC(C=O)C(C)Cl | -71 | -24 |
| C#CC(C=C)C=O + 1,3-butadiene (C=CC=C) = C#CC(C=O)C1CC=CCC1 | -171 | -108 |
| COC(=O)CNCC(C)C + methane (C) = propane (CCC) + CCNCC(=O)OC | 18 | 9 |
| COC(=O)CNCC(C)C + chlorine (ClCl) = COC(=O)C(Cl)NCC(C)C + hydrogen chloride (Cl) | -132 | -130 |
| COC(=O)CNCC(C)C + chlorine (ClCl) = COC(=O)CNCC(C)CCl + hydrogen chloride (Cl) | -119 | -116 |
| COC(=O)CNCC(C)C + water (O) = CC(C)CNCC(=O)O + methanol (CO) | 21 | 17 |
| C#CC1CCC(C(C)=O)C(NC(C)=O)C1 + chlorine (ClCl) = C#CC1CCC(C(=O)CCl)C(NC(C)=O)C1 + hydrogen chloride (Cl) | -101 | -99 |
| C#CC1CCC(C(C)=O)C(NC(C)=O)C1 + chlorine (ClCl) = C#CC1(Cl)CCC(C(C)=O)C(NC(C)=O)C1 + hydrogen chloride (Cl) | -121 | -119 |
| C#CC1CCC(C(C)=O)C(NC(C)=O)C1 + hydrogen ([H][H]) = C#CC1CCC(C(C)O)C(NC(C)=O)C1 | -55 | -14 |
| C#CC1CCC(C(C)=O)C(NC(C)=O)C1 + hydroxylamine (NO) = C#CC1CCC(C(C)=NO)C(NC(C)=O)C1 + water (O) | -44 | -39 |
| ON=C(Cc1ccco1)c1cccs1 + nitric acid (O[N+](=O)[O-]) = O=[N+]([O-])c1ccoc1CC(=NO)c1cccs1 + water (O) | -116 | -108 |
| ON=C(Cc1ccco1)c1cccs1 + nitric acid (O[N+](=O)[O-]) = O=[N+]([O-])c1ccsc1C(Cc1ccco1)=NO + water (O) | -114 | -106 |
| ON=C(Cc1ccco1)c1cccs1 + chlorine (ClCl) = ON=C(c1cccs1)C(Cl)c1ccco1 + hydrogen chloride (Cl) | -102 | -99 |
| ON=C(Cc1ccco1)c1cccs1 + methane (C) = 2-methylthiophene (Cc1cccs1) + ON=CCc1ccco1 | 35 | 20 |
| NC1CCCC(C(F)(F)F)N1 + chlorine (ClCl) = NC1CCC(Cl)C(C(F)(F)F)N1 + hydrogen chloride (Cl) | -115 | -112 |
| NC1CCCC(C(F)(F)F)N1 + methane (C) = CC1CCCC(N)N1 + fluoroform (FC(F)F) | 32 | 25 |
| NC1CCCC(C(F)(F)F)N1 + chlorine (ClCl) = NC1CC(Cl)CC(C(F)(F)F)N1 + hydrogen chloride (Cl) | -130 | -127 |
| C#Cc1cccc(C(=O)CC(=O)OC)c1 + chlorine (ClCl) = C#Cc1cc(C(=O)CC(=O)OC)ccc1Cl + hydrogen chloride (Cl) | -118 | -115 |
| C#Cc1cccc(C(=O)CC(=O)OC)c1 + water (O) = C#Cc1cccc(C(=O)CC(=O)O)c1 + methanol (CO) | 21 | 16 |
| C#Cc1cccc(C(=O)CC(=O)OC)c1 + nitric acid (O[N+](=O)[O-]) = C#Cc1cc(C(=O)CC(=O)OC)cc([N+](=O)[O-])c1 + water (O) | -119 | -112 |
| C#Cc1cccc(C(=O)CC(=O)OC)c1 + chlorine (ClCl) = C#Cc1cc(Cl)cc(C(=O)CC(=O)OC)c1 + hydrogen chloride (Cl) | -119 | -116 |
| CC1NC(=O)C1Cl + chlorine (ClCl) = CC1(Cl)NC(=O)C1Cl + hydrogen chloride (Cl) | -132 | -129 |
| CC1NC(=O)C1Cl + chlorine (ClCl) = O=C1NC(CCl)C1Cl + hydrogen chloride (Cl) | -114 | -112 |
| CC1NC(=O)C1Cl = CC1=CC(=O)N1 + hydrogen chloride (Cl) | 95 | 51 |
| CC1NC(=O)C1Cl + water (O) = CC1NC(=O)C1O + hydrogen chloride (Cl) | 15 | 17 |
| C=CC1CCC(C#N)CC1C(C)C + water (O) = CC(C)C1CC(C#N)CCC1CCO | -15 | 35 |
| C=CC1CCC(C#N)CC1C(C)C + water (O) = C=CC1CCC(C(N)=O)CC1C(C)C | -69 | -24 |
| C=CC1CCC(C#N)CC1C(C)C + hydrogen bromide (Br) = CC(C)C1CC(C#N)CCC1CCBr | -67 | -18 |
| C=CC1CCC(C#N)CC1C(C)C + methane (C) = C=CC1CCC(C#N)CC1CC + ethane (CC) | 14 | 8 |